**Computed tautomeric equilibria (isolated molecules, 298.15 K, ±1.9 kJ/mol)**

| tautomer A | tautomer B | ΔH (A to B) (kJ/mol) | ΔG (A to B) (kJ/mol) | B at equilibrium (%) |
| --- | --- | --- | --- | --- |
| O=[N+]([O-])c1cncc(O)c1 | O=C1C=NC=C([N+](=O)[O-])C1 | 86.8 | 83.9 | <1 |
| NC(=O)COC(=O)C(O)S | N=C(O)COC(O)C(O)=S | 109.8 | 110.8 | <1 |
| NC(=O)COC(=O)C(O)S | NC(O)=COC(=O)C(O)S | 108.5 | 106.0 | <1 |
| NC(=O)COC(=O)C(O)S | NC(=O)COC(O)C(O)=S | 50.7 | 52.1 | <1 |
| NC(=O)COC(=O)C(O)S | N=C(O)COC(=O)C(O)S | 59.0 | 57.0 | <1 |